# Conformers, calculated (isolated molecules, atoms numbered as in the SMILES, hydrogens last, ±0.1 kcal/mol)

## COc1ccc(CS(=O)(=O)O)cc1

{"conformer": "1", "shape": "C1-O2-C3-C4 0°; C5-C6-C7-S8 -80°; C6-C7-S8-O9 56°; C7-S8-O11-H21 88°", "relative_energy_kcal_per_mol": 0.00}
{"conformer": "2", "shape": "C1-O2-C3-C4 -180°; C5-C6-C7-S8 82°; C6-C7-S8-O9 171°; C7-S8-O11-H21 -89°", "relative_energy_kcal_per_mol": 0.09}
{"conformer": "3", "shape": "C1-O2-C3-C4 0°; C5-C6-C7-S8 -92°; C6-C7-S8-O9 -70°; C7-S8-O11-H21 106°", "relative_energy_kcal_per_mol": 1.30}
{"conformer": "4", "shape": "C1-O2-C3-C4 1°; C5-C6-C7-S8 -90°; C6-C7-S8-O9 -65°; C7-S8-O11-H21 -109°", "relative_energy_kcal_per_mol": 1.32}
{"conformer": "5", "shape": "C1-O2-C3-C4 -179°; C5-C6-C7-S8 101°; C6-C7-S8-O9 -172°; C7-S8-O11-H21 -106°", "relative_energy_kcal_per_mol": 1.40}

## NCS(=O)(=O)O

{"conformer": "1", "shape": "H7-N1-C2-S3 -62°; N1-C2-S3-O4 176°; C2-S3-O6-H11 105°", "relative_energy_kcal_per_mol": 0.00}
{"conformer": "2", "shape": "H7-N1-C2-S3 -59°; N1-C2-S3-O4 -70°; C2-S3-O6-H11 107°", "relative_energy_kcal_per_mol": 0.26}
{"conformer": "3", "shape": "H7-N1-C2-S3 162°; N1-C2-S3-O4 57°; C2-S3-O6-H11 58°", "relative_energy_kcal_per_mol": 0.40}
{"conformer": "4", "shape": "H7-N1-C2-S3 -174°; N1-C2-S3-O4 178°; C2-S3-O6-H11 102°", "relative_energy_kcal_per_mol": 3.20}

11
NCS(=O)(=O)O conformer 1, 0.00 kcal/mol
N 0.531 0.426 1.562
C 0.512 -0.566 0.530
S -0.701 -0.275 -0.756
O -0.562 -1.264 -1.776
O -1.949 -0.004 -0.137
O -0.191 1.111 -1.363
H 0.780 1.332 1.191
H -0.378 0.507 1.996
H 1.475 -0.641 0.030
H 0.247 -1.544 0.928
H 0.237 0.919 -2.205

11
NCS(=O)(=O)O conformer 2, 0.26 kcal/mol
N 1.440 -1.109 -0.036
C 0.223 -0.581 -0.580
S -0.413 0.785 0.387
O -0.885 0.294 1.642
O 0.522 1.851 0.320
O -1.685 1.217 -0.468
H 2.157 -0.397 0.002
H 1.297 -1.464 0.900
H -0.558 -1.339 -0.597
H 0.376 -0.194 -1.585
H -2.473 0.938 0.014

11
NCS(=O)(=O)O conformer 3, 0.40 kcal/mol
N 1.146 0.444 0.664
C 0.361 0.501 -0.554
S -1.147 -0.385 -0.242
O -1.757 0.226 0.892
O -1.861 -0.582 -1.449
O -0.574 -1.797 0.172
H 2.113 0.665 0.480
H 0.792 1.099 1.347
H 0.870 -0.013 -1.364
H 0.055 1.496 -0.887
H 0.002 -1.653 0.939

11
NCS(=O)(=O)O conformer 4, 3.20 kcal/mol
N 1.584 -0.024 0.198
C 0.336 -0.732 0.063
S -1.019 0.410 0.179
O -2.229 -0.319 -0.011
O -0.802 1.216 1.326
O -0.819 1.346 -1.083
H 2.363 -0.645 0.033
H 1.673 0.364 1.127
H 0.104 -1.473 0.836
H 0.263 -1.209 -0.912
H -1.453 1.067 -1.755

## O=S(=O)(O)CC(F)(F)F

{"conformer": "1", "shape": "O1-S2-O4-H10 26°; O1-S2-C5-C6 -41°; S2-C5-C6-F7 -50°", "relative_energy_kcal_per_mol": 0.00}
{"conformer": "2", "shape": "O1-S2-O4-H10 -142°; O1-S2-C5-C6 -43°; S2-C5-C6-F7 69°", "relative_energy_kcal_per_mol": 1.58}
{"conformer": "3", "shape": "O1-S2-O4-H10 -6°; O1-S2-C5-C6 -70°; S2-C5-C6-F7 -62°", "relative_energy_kcal_per_mol": 1.98}

12
O=S(=O)(O)CC(F)(F)F conformer 1, 0.00 kcal/mol
O -1.137 -1.689 0.031
S -1.011 -0.497 0.791
O -2.108 0.120 1.434
O 0.081 -0.721 1.909
C -0.256 0.761 -0.218
C 0.890 0.286 -1.083
F 1.791 -0.414 -0.378
F 0.483 -0.476 -2.088
F 1.525 1.341 -1.600
H 0.696 -1.405 1.612
H -1.044 1.150 -0.859
H 0.091 1.545 0.450

12
O=S(=O)(O)CC(F)(F)F conformer 2, 1.58 kcal/mol
O -2.041 -0.016 -0.390
S -0.813 -0.462 -0.927
O -0.689 -1.687 -1.639
O -0.260 0.690 -1.858
C 0.402 -0.514 0.370
C 0.404 0.662 1.324
F -0.678 0.685 2.091
F 1.470 0.559 2.128
F 0.490 1.828 0.689
H 0.149 0.279 -2.630
H 0.185 -1.419 0.935
H 1.380 -0.605 -0.094

12
O=S(=O)(O)CC(F)(F)F conformer 3, 1.98 kcal/mol
O 1.516 0.638 1.266
S 1.024 0.706 -0.065
O 1.754 0.215 -1.171
O 0.668 2.221 -0.369
C -0.621 0.028 -0.127
C -0.684 -1.472 0.069
F -0.039 -2.134 -0.884
F -1.967 -1.853 0.033
F -0.185 -1.845 1.244
H 0.771 2.720 0.451
H -1.205 0.503 0.657
H -1.033 0.271 -1.103

## O=S(=O)(O)CC1CCC1

{"conformer": "1", "shape": "O1-S2-O4-H10 -146°; O1-S2-C5-C6 180°; S2-C5-C6-C7 177°", "relative_energy_kcal_per_mol": 0.00}
{"conformer": "2", "shape": "O1-S2-O4-H10 8°; O1-S2-C5-C6 71°; S2-C5-C6-C7 -71°", "relative_energy_kcal_per_mol": 0.13}
{"conformer": "3", "shape": "O1-S2-O4-H10 -141°; O1-S2-C5-C6 67°; S2-C5-C6-C7 -70°", "relative_energy_kcal_per_mol": 0.14}
{"conformer": "4", "shape": "O1-S2-O4-H10 8°; O1-S2-C5-C6 -175°; S2-C5-C6-C7 -175°", "relative_energy_kcal_per_mol": 0.20}
{"conformer": "5", "shape": "O1-S2-O4-H10 -138°; O1-S2-C5-C6 62°; S2-C5-C6-C7 78°", "relative_energy_kcal_per_mol": 1.17}

19
O=S(=O)(O)CC1CCC1 conformer 1, 0.00 kcal/mol
O 1.423 1.603 2.944
S 1.445 1.195 1.586
O 2.051 1.997 0.574
O 2.165 -0.224 1.557
C -0.202 0.781 1.095
C -0.311 0.329 -0.344
C -1.707 -0.110 -0.840
C -1.011 -1.202 -1.681
C 0.216 -1.066 -0.754
H 2.663 -0.285 0.733
H -0.544 0.019 1.795
H -0.771 1.695 1.272
H 0.099 1.096 -1.001
H -2.286 -0.550 -0.027
H -2.316 0.630 -1.353
H -1.491 -2.174 -1.745
H -0.790 -0.845 -2.685
H 1.204 -1.127 -1.207
H 0.162 -1.763 0.082

19
O=S(=O)(O)CC1CCC1 conformer 2, 0.13 kcal/mol
O -2.098 -1.327 1.045
S -0.958 -0.995 1.837
O -1.004 0.055 2.789
O -0.534 -2.315 2.623
C 0.443 -0.746 0.791
C 0.299 0.535 -0.002
C -0.734 0.610 -1.149
C 0.295 1.440 -1.947
C 1.399 0.856 -1.038
H -1.072 -3.039 2.282
H 1.311 -0.719 1.450
H 0.510 -1.617 0.138
H 0.169 1.376 0.679
H -0.883 -0.374 -1.595
H -1.704 1.047 -0.930
H 0.373 1.264 -3.016
H 0.164 2.506 -1.769
H 2.215 1.503 -0.726
H 1.809 -0.062 -1.462

19
O=S(=O)(O)CC1CCC1 conformer 3, 0.14 kcal/mol
O -1.554 1.051 -1.887
S -1.765 1.351 -0.517
O -1.402 2.618 0.030
O -3.320 1.147 -0.238
C -1.055 0.064 0.464
C 0.454 0.064 0.337
C 1.108 -0.363 -0.996
C 2.200 -1.075 -0.169
C 1.221 -1.088 1.025
H -3.604 1.852 0.356
H -1.374 0.241 1.491
H -1.488 -0.870 0.105
H 0.852 1.026 0.662
H 0.476 -1.078 -1.522
H 1.401 0.421 -1.688
H 3.045 -0.416 0.023
H 2.569 -2.031 -0.531
H 0.622 -2.000 1.029
H 1.613 -0.912 2.024

19
O=S(=O)(O)CC1CCC1 conformer 4, 0.20 kcal/mol
O -2.080 -2.568 -1.376
S -1.327 -1.357 -1.420
O -0.274 -1.173 -2.352
O -2.365 -0.171 -1.665
C -0.731 -0.980 0.200
C -0.030 0.358 0.285
C 0.633 0.722 1.634
C 1.768 1.394 0.831
C 1.349 0.540 -0.384
H -3.252 -0.543 -1.588
H -1.593 -1.042 0.864
H -0.052 -1.801 0.436
H -0.707 1.155 -0.024
H 0.061 1.326 2.334
H 0.991 -0.175 2.141
H 1.560 2.450 0.664
H 2.783 1.287 1.204
H 1.889 -0.407 -0.409
H 1.376 0.984 -1.375

## O=S(=O)(O)CCl

{"conformer": "1", "shape": "O1-S2-O4-H7 158°; O1-S2-C5-Cl6 172°", "relative_energy_kcal_per_mol": 0.00}
{"conformer": "2", "shape": "O1-S2-O4-H7 -145°; O1-S2-C5-Cl6 -52°", "relative_energy_kcal_per_mol": 1.63}
{"conformer": "3", "shape": "O1-S2-O4-H7 -141°; O1-S2-C5-Cl6 66°", "relative_energy_kcal_per_mol": 2.13}

9
O=S(=O)(O)CCl conformer 1, 0.00 kcal/mol
O -0.643 -1.768 -0.644
S -0.669 -0.483 -0.050
O -1.473 -0.179 1.080
O -1.016 0.537 -1.204
C 1.026 -0.071 0.302
Cl 1.198 1.593 0.848
H -1.372 1.343 -0.809
H 1.597 -0.222 -0.608
H 1.350 -0.751 1.085

9
O=S(=O)(O)CCl conformer 2, 1.63 kcal/mol
O -1.289 -1.131 0.891
S -0.176 -0.769 0.100
O 1.022 -1.539 0.065
O -0.694 -0.604 -1.385
C 0.323 0.889 0.514
Cl -1.005 2.035 0.440
H 0.006 -0.898 -1.980
H 1.108 1.184 -0.175
H 0.705 0.834 1.530

9
O=S(=O)(O)CCl conformer 3, 2.13 kcal/mol
O 1.190 1.414 0.540
S 0.051 0.775 -0.000
O -1.263 1.296 0.156
O 0.312 0.579 -1.556
C 0.073 -0.940 0.484
Cl -0.131 -1.076 2.224
H -0.518 0.747 -2.020
H 1.034 -1.351 0.191
H -0.746 -1.443 -0.020

## O=S(=O)(O)CF

{"conformer": "1", "shape": "O1-S2-O4-H7 -156°; O1-S2-C5-F6 -172°", "relative_energy_kcal_per_mol": 0.00}
{"conformer": "2", "shape": "O1-S2-O4-H7 -12°; O1-S2-C5-F6 174°", "relative_energy_kcal_per_mol": 1.59}

9
O=S(=O)(O)CF conformer 1, 0.00 kcal/mol
O 1.192 1.065 -1.116
S 0.278 0.051 -0.746
O -0.734 -0.431 -1.618
O 1.132 -1.182 -0.248
C -0.471 0.591 0.779
F -1.233 -0.416 1.300
H 0.605 -1.983 -0.356
H -1.095 1.449 0.537
H 0.327 0.855 1.468

9
O=S(=O)(O)CF conformer 2, 1.59 kcal/mol
O -0.998 -1.026 1.110
S -0.648 -0.413 -0.127
O -1.607 -0.000 -1.077
O 0.368 -1.363 -0.880
C 0.387 0.979 0.296
F 0.882 1.566 -0.826
H 0.671 -2.036 -0.257
H 1.198 0.619 0.924
H -0.253 1.674 0.838